Computed electron affinities of radicals (gas phase, 298.15 K, from a machine-learned potential, ±1.8 kJ/mol)

| radical | anion | electron affinity (kJ/mol) |
| --- | --- | --- |
| N#C[CH][SiH2]CF | N#C[CH-][SiH2]CF | 241.3 |
| NC[SiH2][CH]C=O | NC[SiH2][CH-]C=O | 249.2 |
| N#C[CH][SiH2]C(=O)O | N#C[CH-][SiH2]C(=O)O | 271.6 |
| N#C[SiH2][CH]C(=O)O | N#C[SiH2][CH-]C(=O)O | 291.4 |
| N#CC[SiH2]C([O])=O | N#CC[SiH2]C(=O)[O-] | 336.8 |